Enthalpies of isomers (computed, isolated molecules, 298.15 K)

C5H5NO2 (±0.4 kcal/mol)

isomer: enthalpy above the lowest of these (kcal/mol)
N#C[C@@H]1C=CCOO1: 82.9
N#CCC(=O)[C@@H]1CO1: 34.0
CC(=O)/C=C(\O)C#N: 6.2
O=Cc1ccc(O)[nH]1: 0.0

C11H16NO4P (±0.7 kcal/mol)

CP(C)COCOCc1ccc([N+](=O)[O-])cc1: 148.3
CO[C@@](O)(Cc1ccc([N+](=O)[O-])cc1)P(C)C: 137.3
CP(C)[C@@H](O)[C@H](O)Cc1ccc([N+](=O)[O-])cc1: 130.6
CP(C)C[C@@H](O)[C@@H](O)c1ccc([N+](=O)[O-])cc1: 127.6
COP(=O)(CC(=O)NCc1ccccc1)OC: 0.0

C8H10O3 (±0.2 kcal/mol)

COC[C@@H]1O[C@@H]1c1ccco1: 0.4
COC[C@@H]1O[C@H]1c1ccco1: 0.0

C14H14ClN5O2S2 (±0.3 kcal/mol)

CSCC(=O)N(c1cncnn1)[C@@H](S)c1cc(Cl)ccc1/C=N\O: 2.3
CSCC(=O)N(c1cncnn1)[C@@H](S)c1cc(Cl)ccc1/C=N/O: 0.0

C9H6BrF3O (±0.2 kcal/mol)

FC(F)(F)Oc1cccc(/C=C\Br)c1: 1.1
FC(F)(F)Oc1cccc(/C=C/Br)c1: 0.0

C13H22N4O2 (±0.3 kcal/mol)

CC(C)(C)[C@@H]1COC[C@](NN)(C(=O)c2c[nH]cn2)C1: 0.6
CC(C)(C)[C@@H]1COC[C@@](NN)(C(=O)c2c[nH]cn2)C1: 0.0

C13H23FN4O3S3 (±0.3 kcal/mol)

C[C@@]12CSC[C@@H](F)[C@H]1[C@@H](OC/N=N/[C@@]1(N)CCSC1)[C@H]2S(N)(=O)=O: 3.6
C[C@@]12CSC[C@@H](F)[C@H]1[C@@H](OC/N=N/[C@]1(N)CCSC1)[C@@H]2S(N)(=O)=O: 0.0

C11H12N2O3 (±0.3 kcal/mol)

CC(=O)O[C@@H]1C(=O)N[C@H]1c1ccc(N)cc1: 1.2
CC(=O)O[C@@H]1C(=O)N[C@@H]1c1ccc(N)cc1: 0.0